**Vibrations (calculated, gas phase, harmonic)**

**C=CCC[C@H](C=C)CCO, C9H16O**

Frequencies (harmonic, cm-1): 42, 57, 66, 77, 92, 144, 160, 237, 273, 289, 303, 331, 399, 444, 491, 528, 650, 700, 771, 804, 893, 925, 932, 940, 948, 996, 1007, 1022, 1024, 1047, 1062, 1098, 1108, 1122, 1159, 1215, 1234, 1258, 1289, 1314, 1319, 1326, 1336, 1363, 1382, 1389, 1394, 1425, 1460, 1464, 1478, 1488, 1502, 1515, 1692, 1694, 3006, 3010, 3027, 3028, 3040, 3051, 3060, 3080, 3109, 3118, 3136, 3144, 3145, 3234, 3235, 3841
Zero-point energy: 610 kJ/mol
Entropy at 298.15 K (vibrations below 60 cm^-1 counted as 60): 463.9 J/(mol K)
Rotational constants (GHz): 2.173, 0.568, 0.508

**C=CCC[C@H](C=C)S(C)(=O)=O, C8H14O2S**

Frequencies (harmonic, cm-1): 33, 50, 80, 101, 139, 177, 192, 207, 236, 285, 303, 319, 348, 407, 432, 500, 540, 563, 574, 648, 770, 795, 836, 883, 942, 950, 953, 972, 976, 999, 1027, 1031, 1033, 1064, 1122, 1161, 1175, 1223, 1238, 1272, 1317, 1327, 1337, 1350, 1368, 1381, 1402, 1459, 1460, 1463, 1464, 1482, 1509, 1687, 1691, 3027, 3054, 3064, 3065, 3076, 3110, 3142, 3144, 3151, 3166, 3168, 3181, 3234, 3239
Zero-point energy: 551 kJ/mol
Entropy at 298.15 K (vibrations below 60 cm^-1 counted as 60): 467.4 J/(mol K)
Rotational constants (GHz): 1.307, 0.718, 0.591